## Computed electron affinities of radicals (gas phase, 298.15 K, ±2 kJ/mol)

| radical | anion | electron affinity (kJ/mol) |
| --- | --- | --- |
| N[CH]C(=O)OCC1CC1 | N[CH-]C(=O)OCC1CC1 | 101 |
| [NH]CC(=O)OCC1CC1 | [NH-]CC(=O)OCC1CC1 | 110 |
| N#CN1CCN([S])CC1 | N#CN1CCN([S-])CC1 | 179 |
| CC(=O)O[N]CCC#N | CC(=O)O[N-]CCC#N | 189 |
| CC(=O)ONC[CH]C#N | CC(=O)ONC[CH-]C#N | 192 |
| CCC[C](C=O)CC=O | CCC[C-](C=O)CC=O | 206 |
| C=CC[CH]C(=O)C=CO | C=CC[CH-]C(=O)C=CO | 222 |
| CCCC([CH]C=O)C=O | CCCC(C=O)[CH-]C=O | 228 |
| [S]CN=CCCl | [S-]CN=CCCl | 236 |
| [CH2]C(=O)ONCCC#N | [CH2-]C(=O)ONCCC#N | 239 |
| [O]Cc1noc(Br)n1 | [O-]Cc1noc(Br)n1 | 244 |
| [S]c1cccnc1Br | [S-]c1cccnc1Br | 277 |
| C=CCCC(=O)C=C[O] | C=CCCC(=O)C=C[O-] | 286 |